Isomers of C7H15ClSi (computed, gas phase, 298.15 K, machine-learned potential, ±0.19 kcal/mol):

isomer: ΔH relative to the lowest isomer listed (kcal/mol)
C[Si](C)(C)C/C=C\CCl: 0.9
C[Si](C)(C)C/C=C/CCl: 0.0